**Calculated bond lengths and angles of O=S(=O)(c1ccc(OCO)nc1)[C@@H]1CCC[C@@H]2CCOC[C@@H]21 (isolated molecules, atoms numbered as in the SMILES, hydrogens last)**

{"bond": "O1=S2", "length_angstrom": 1.435}
{"bond": "S2=O3", "length_angstrom": 1.436}
{"bond": "S2-C4", "length_angstrom": 1.758}
{"bond": "C4:C5", "length_angstrom": 1.401}
{"bond": "C5:C6", "length_angstrom": 1.374}
{"bond": "C6:C7", "length_angstrom": 1.405}
{"bond": "C7-O8", "length_angstrom": 1.338}
{"bond": "O8-C9", "length_angstrom": 1.437}
{"bond": "C9-O10", "length_angstrom": 1.378}
{"bond": "C7:N11", "length_angstrom": 1.327}
{"bond": "N11:C12", "length_angstrom": 1.342}
{"bond": "S2-C13", "length_angstrom": 1.790}
{"bond": "C13-C14", "length_angstrom": 1.524}
{"bond": "C14-C15", "length_angstrom": 1.526}
{"bond": "C15-C16", "length_angstrom": 1.523}
{"bond": "C16-C17", "length_angstrom": 1.530}
{"bond": "C17-C18", "length_angstrom": 1.529}
{"bond": "C18-C19", "length_angstrom": 1.519}
{"bond": "C19-O20", "length_angstrom": 1.414}
{"bond": "O20-C21", "length_angstrom": 1.416}
{"bond": "C21-C22", "length_angstrom": 1.530}
{"bond": "C12:C4", "length_angstrom": 1.381}
{"bond": "C22-C13", "length_angstrom": 1.536}
{"bond": "C22-C17", "length_angstrom": 1.540}

{"angle": "O1-S2-O3", "value_degrees": 120.6}
{"angle": "O1-S2-C4", "value_degrees": 107.6}
{"angle": "O1-S2-C13", "value_degrees": 107.5}
{"angle": "O3-S2-C4", "value_degrees": 107.4}
{"angle": "O3-S2-C13", "value_degrees": 108.9}
{"angle": "C4-S2-C13", "value_degrees": 103.6}
{"angle": "S2-C4-C5", "value_degrees": 120.6}
{"angle": "S2-C4-C12", "value_degrees": 120.1}
{"angle": "C5-C4-C12", "value_degrees": 119.3}
{"angle": "C4-C5-C6", "value_degrees": 118.5}
{"angle": "C5-C6-C7", "value_degrees": 117.9}
{"angle": "C6-C7-O8", "value_degrees": 116.7}
{"angle": "C6-C7-N11", "value_degrees": 124.0}
{"angle": "O8-C7-N11", "value_degrees": 119.3}